Computed vibrations (isolated molecules, harmonic):

**C=CC(=O)/C=C\[C@H](O)C1CCC1, C10H14O2**

Frequencies (harmonic, cm-1): 29, 65, 82, 87, 111, 154, 179, 221, 281, 291, 357, 361, 461, 515, 537, 572, 613, 655, 716, 742, 774, 799, 841, 882, 908, 940, 951, 972, 995, 1000, 1011, 1014, 1035, 1070, 1090, 1135, 1141, 1169, 1205, 1236, 1243, 1261, 1263, 1275, 1279, 1304, 1324, 1334, 1386, 1426, 1444, 1462, 1483, 1490, 1519, 1644, 1669, 1718, 3000, 3046, 3063, 3068, 3074, 3116, 3130, 3140, 3145, 3157, 3175, 3187, 3257, 3731
Zero-point energy: 6.014 eV
Entropy at 298.15 K (vibrations below 60 cm^-1 counted as 60): 460.7 J/(mol K)
Rotational constants (GHz): 3.152, 0.388, 0.367

**C#C[C@H](N)[C@H]1CCCC[C@@H]2[C@H](C)[C@@H](OC)NC[C@@H]12, C15H26N2O**

Frequencies (harmonic, cm-1): 45, 60, 64, 88, 101, 118, 159, 178, 190, 206, 212, 230, 237, 249, 251, 281, 295, 319, 337, 359, 385, 411, 423, 454, 488, 500, 507, 555, 570, 585, 644, 653, 659, 698, 793, 807, 813, 842, 855, 872, 912, 926, 942, 956, 963, 994, 1002, 1014, 1032, 1043, 1065, 1074, 1094, 1113, 1124, 1126, 1129, 1147, 1151, 1178, 1185, 1193, 1205, 1218, 1232, 1244, 1264, 1274, 1297, 1306, 1313, 1319, 1335, 1345, 1354, 1360, 1367, 1384, 1386, 1390, 1393, 1400, 1405, 1410, 1417, 1420, 1441, 1478, 1490, 1493, 1498, 1500, 1502, 1505, 1510, 1514, 1518, 1518, 1661, 2158, 2980, 2989, 2993, 2994, 3011, 3014, 3015, 3019, 3029, 3038, 3039, 3045, 3050, 3054, 3055, 3059, 3069, 3096, 3100, 3104, 3131, 3133, 3460, 3487, 3545, 3572
Zero-point energy: 10.834 eV
Entropy at 298.15 K (vibrations below 60 cm^-1 counted as 60): 570.4 J/(mol K)
Rotational constants (GHz): 0.571, 0.319, 0.258

**C[Si](C)(C)c1cccc(Br)c1, C9H13BrSi**

Frequencies (harmonic, cm-1): 15, 80, 84, 156, 164, 168, 175, 183, 193, 196, 227, 251, 304, 343, 379, 428, 514, 629, 665, 676, 697, 703, 708, 753, 768, 772, 798, 864, 866, 876, 905, 932, 998, 1012, 1094, 1111, 1148, 1192, 1280, 1289, 1290, 1296, 1338, 1419, 1457, 1459, 1461, 1470, 1471, 1478, 1501, 1599, 1625, 3027, 3028, 3028, 3109, 3110, 3112, 3114, 3115, 3115, 3173, 3176, 3194, 3213
Zero-point energy: 5.206 eV
Entropy at 298.15 K (vibrations below 60 cm^-1 counted as 60): 486.6 J/(mol K)
Rotational constants (GHz): 1.300, 0.326, 0.284

**NC(=O)c1ccc2c(c1/C=C/[C@H]1CCCN1)CCCC2, C17H22N2O**

Frequencies (harmonic, cm-1): 17, 37, 42, 58, 66, 73, 94, 113, 131, 156, 190, 256, 261, 289, 301, 308, 335, 346, 369, 415, 440, 468, 474, 518, 554, 555, 573, 593, 609, 626, 645, 692, 715, 751, 779, 792, 832, 846, 854, 875, 886, 907, 913, 917, 926, 934, 962, 977, 1000, 1000, 1006, 1053, 1070, 1093, 1102, 1107, 1108, 1136, 1159, 1163, 1169, 1197, 1205, 1215, 1227, 1236, 1247, 1256, 1270, 1284, 1295, 1300, 1311, 1323, 1323, 1332, 1364, 1370, 1376, 1380, 1383, 1394, 1394, 1440, 1453, 1477, 1483, 1490, 1498, 1506, 1509, 1512, 1529, 1612, 1621, 1636, 1710, 1753, 2948, 2968, 3017, 3022, 3027, 3031, 3059, 3070, 3075, 3084, 3085, 3091, 3095, 3107, 3127, 3143, 3168, 3176, 3192, 3530, 3596, 3733
Zero-point energy: 9.912 eV
Entropy at 298.15 K (vibrations below 60 cm^-1 counted as 60): 588.2 J/(mol K)
Rotational constants (GHz): 0.420, 0.224, 0.154